**Isomers, calculated (isolated molecules, 298.15 K)**

C10H14N2O (±0.01 eV):

| isomer | relative enthalpy (eV) |
| --- | --- |
| CN(/C=C\c1ccncc1)CCO | 0.196 |
| CN(/C=C/c1ccncc1)CCO | 0.000 |

C9H12O (±0.009 eV):

| isomer | relative enthalpy (eV) |
| --- | --- |
| C=C(C)/C=C\OCC#CC | 0.095 |
| C=C(C)/C=C/OCC#CC | 0.000 |

C9H8F3NO (±0.01 eV):

| isomer | relative enthalpy (eV) |
| --- | --- |
| C/C(=C/OC(F)(F)F)c1ccncc1 | 0.055 |
| C/C(=C\OC(F)(F)F)c1ccncc1 | 0.000 |

C11H22O (±0.02 eV):

| isomer | relative enthalpy (eV) |
| --- | --- |
| CC(C)(C)/C=C/[C@H](O)C(C)(C)C | 0.592 |
| CO[C@H]1CCCC[C@H]1C(C)(C)C | 0.525 |
| CC(C)(C)/C=C(\O)CC(C)(C)C | 0.520 |
| CC(C)(C)[C@H]1CCCC[C@H]1CO | 0.338 |
| CC(C)(C)CC(=O)CC(C)(C)C | 0.000 |

C5H8O4 (±0.008 eV):

| isomer | relative enthalpy (eV) |
| --- | --- |
| O=C(/C=C\CO)OCO | 0.040 |
| O=C(/C=C/CO)OCO | 0.000 |

C16H23N3O2S (±0.014 eV):

| isomer | relative enthalpy (eV) |
| --- | --- |
| CCn1cc(C(=O)O[C@@H]2[C@H]3CCC[C@H]3S[C@H]3NCC[C@H]23)cn1 | 0.097 |
| CCn1cc(C(=O)O[C@H]2[C@H]3CCC[C@H]3S[C@H]3NCC[C@H]23)cn1 | 0.087 |
| CCn1cc(C(=O)O[C@H]2[C@@H]3CCC[C@H]3S[C@H]3NCC[C@H]23)cn1 | 0.062 |
| CCn1cc(C(=O)O[C@H]2[C@@H]3CCC[C@@H]3S[C@H]3NCC[C@@H]23)cn1 | 0.000 |